Computed bonds broken and formed (isolated molecules, 298.15 K, bond dissociation enthalpies in kJ/mol, ±2 kJ/mol)

Sc1nc(C2CC2)co1 + O -> Oc1nc(C2CC2)co1 + S; broken C-S in Sc1nc(C2CC2)co1 379.8, O-H in O 496.4; formed C-O in Oc1nc(C2CC2)co1 502.3, S-H in S 380.5; ΔH 876.2 - 882.8 = -6.6 kJ/mol